Electron affinities of radicals, calculated (gas phase, 298.15 K, ±0.5 kcal/mol):

radical,anion,electron affinity (kcal/mol)
[NH]c1ccc2ccc(F)cc2n1,[NH-]c1ccc2ccc(F)cc2n1,58.6